**Car of single atoms of C, H, N and O, C5H10N6O5, calculated**

Start (Å):
H (-3.99, -0.08, -0.04); H (-2.77, -0.01, 0.08); H (-1.60, 0.06, 0.03); O (-0.50, 0.02, 0.05); H (0.82, -0.02, -0.01); C (1.86, -0.01, 0.05); N (2.98, 0.05, -0.10); C (4.02, 0.32, 0.02); H (4.02, 1.47, 0.01); H (2.86, 1.54, -0.06); O (1.94, 1.76, -0.02); N (1.43, 2.76, -0.08); O (0.60, 3.20, -0.08); O (-0.74, 3.20, -0.01); O (-1.78, 2.98, -0.11); H (-2.21, 1.76, 0.06); H (-3.12, 1.61, 0.10); C (-3.98, 1.15, -0.07); H (-1.23, -1.12, -0.07); N (-3.41, -1.11, 0.08); N (-2.77, -2.07, -0.00); C (-1.83, -2.07, 0.01); N (3.49, -1.20, 0.09); C (1.32, -1.24, -0.05); N (1.80, -2.12, 0.06); H (2.84, -2.18, -0.05)

Relaxed: C3H3N3, C2H3N2, HNO2, H2O and HO2
Energy released: 60.2 eV, ±2%

Relaxed positions (Å):
H -6.03 0.50 -0.92
H -4.46 -1.02 -1.89
H 1.00 1.94 -0.30
O 0.33 1.63 0.32
H 0.35 -0.68 1.45
C 1.10 -1.41 1.20
N 2.32 -1.01 1.07
C 3.40 -0.14 1.00
H 3.74 0.44 1.85
H 3.20 1.16 -0.60
O 2.77 1.82 -1.19
N 3.85 2.67 -1.58
O 3.46 3.54 -2.25
O -2.59 2.60 0.71
O -1.57 3.22 1.29
H -0.78 2.72 0.96
H -4.56 1.39 -0.13
C -4.99 0.55 -0.65
H -0.23 1.01 -0.18
N -4.13 -0.14 -1.51
N -2.85 -0.21 -1.15
C -1.73 -0.11 -0.82
N 3.55 -1.54 0.82
C 0.82 -2.82 0.97
N 1.52 -3.79 0.72
H 2.54 -3.69 0.68

Heated to 2200 K, 1.5 ps at each temperature: CH3N, HNO2, H2O, 3 CHN, HO2 and CN